Isomers (calculated, gas phase, 298.15 K)

**C9H10ClN5O2 (±0.03 eV)**

| isomer | enthalpy above the lowest of these (eV) |
| --- | --- |
| COCN(c1ccc(Cl)c(O)c1)c1nn[nH]n1 | 0.000 |
| OCCCc1cc(Cl)ncc1Nc1nnno1 | 0.177 |
| O=[N+]([O-])[C@@H]1CCC[C@]1(Cl)/N=C/c1nccnn1 | 2.413 |

**C14H20N2O2Si (±0.04 eV)**

| isomer | enthalpy above the lowest of these (eV) |
| --- | --- |
| C[Si](C)(C)c1cc(OC2CCOCC2)ncc1C#N | 0.000 |
| Cc1ccc(O)c(NCc2ccno2)c1[Si](C)(C)C | 1.159 |

**C13H12BrNO3 (±0.012 eV)**

| isomer | enthalpy above the lowest of these (eV) |
| --- | --- |
| O/N=C/[C@@H](O)Cc1ccccc1C#C[C@]1(Br)CO1 | 0.000 |
| O/N=C/[C@@H](O)Cc1ccccc1C#C[C@@]1(Br)CO1 | 0.001 |
| O/N=C\[C@@H](O)Cc1ccccc1C#C[C@@]1(Br)CO1 | 0.014 |
| O/N=C\[C@@H](O)Cc1ccccc1C#C[C@]1(Br)CO1 | 0.058 |

**C11H10S (±0.01 eV)**

| isomer | enthalpy above the lowest of these (eV) |
| --- | --- |
| C#CC/C=C/C=C/c1cccs1 | 0.000 |
| C#CC/C=C\C=C\c1cccs1 | 0.084 |
| C#CC/C=C/C=C\c1cccs1 | 0.091 |
| C#CC/C=C\C=C/c1cccs1 | 0.195 |

**C12H16N2O (±0.011 eV)**

| isomer | enthalpy above the lowest of these (eV) |
| --- | --- |
| Cc1ccc(CC(=O)/N=C/N(C)C)cc1 | 0.000 |
| Cc1ccc(CC(=O)/N=C\N(C)C)cc1 | 0.192 |

**C4H9BrClN (±0.014 eV)**

| isomer | enthalpy above the lowest of these (eV) |
| --- | --- |
| NC[C@@H](Br)CCCl | 0.000 |
| CN(C)C[C@@H](Cl)Br | 0.768 |

**C6H9ClO3 (±0.009 eV)**

| isomer | enthalpy above the lowest of these (eV) |
| --- | --- |
| O=C(O)[C@@H](Cl)CC[C@H]1CO1 | 0.000 |
| O=C(O)[C@@H](Cl)CC[C@@H]1CO1 | 0.014 |

**C14H12N2O (±0.012 eV)**

| isomer | enthalpy above the lowest of these (eV) |
| --- | --- |
| N#CC[C@@H]1CC[C@@H](c2ccc(C#N)cc2)C1=O | 0.000 |
| N#CC[C@@H]1CC[C@H](c2ccc(C#N)cc2)C1=O | 0.004 |